# Calculated electron affinities of radicals (isolated molecules, 298.15 K, from a machine-learned potential, ±2 kJ/mol)

radical                              anion                                 electron affinity (kJ/mol)
[NH]Cc1ccc2c(S)c[nH]c2c1             [NH-]Cc1ccc2c(S)c[nH]c2c1             109.2
NCc1ccc2c([S])c[nH]c2c1              NCc1ccc2c([S-])c[nH]c2c1              192.0
NCc1ccc2c(c1)[N]C=C2S                NCc1ccc2c(S)c[n-]c2c1                 251.5
[NH]Cc1ccc2c([N+](=O)[O-])c[nH]c2c1  [NH-]Cc1ccc2c([N+](=O)[O-])c[nH]c2c1  134.0
NCc1ccc2c(c1)[N]C=C2[N+](=O)[O-]     NCc1ccc2c([N+](=O)[O-])c[n-]c2c1      342.3